## Computed deprotonation enthalpies of O=C1CCC(Br)CC1 (gas phase, 298.15 K, ±0.02 eV)

ion formed,atom,deprotonation enthalpy (eV)
O=C1[CH-]CC(Br)CC1,C,15.615